**Reaction energies (calculated, isolated molecules, 298.15 K, ±2 to 4 kJ/mol)**

{"reaction": "OCC(CBr)OC(F)(F)F + C (methane) = CBr (bromomethane) + CC(CO)OC(F)(F)F", "type": "exchange of groups with methane", "delta_h_kj_per_mol": 10, "gibbs_energy_of_reaction_kj_per_mol": 3, "log10_k": -0.6}
{"reaction": "OCC(CBr)OC(F)(F)F + C (methane) = CC(CBr)OC(F)(F)F + CO (methanol)", "type": "exchange of groups with methane", "delta_h_kj_per_mol": 22, "gibbs_energy_of_reaction_kj_per_mol": 13, "log10_k": -2.2}
{"reaction": "OCC(CBr)OC(F)(F)F + N (ammonia) = NCC(CO)OC(F)(F)F + Br (hydrogen bromide)", "type": "exchange of bromine for amino", "delta_h_kj_per_mol": 13, "gibbs_energy_of_reaction_kj_per_mol": 17, "log10_k": -2.9}
{"reaction": "OCC(CBr)OC(F)(F)F = C=C(CBr)OC(F)(F)F + O (water)", "type": "loss of water", "delta_h_kj_per_mol": 43, "gibbs_energy_of_reaction_kj_per_mol": -3, "log10_k": 0.6}
{"reaction": "OCC(CBr)OC(F)(F)F = O=CC(CBr)OC(F)(F)F + [H][H] (hydrogen)", "type": "loss of hydrogen from the alcohol", "delta_h_kj_per_mol": 94, "gibbs_energy_of_reaction_kj_per_mol": 56, "log10_k": -9.9}
{"reaction": "OCC(CBr)OC(F)(F)F + Cl (hydrogen chloride) = OCC(CCl)OC(F)(F)F + Br (hydrogen bromide)", "type": "exchange of bromine for chlorine", "delta_h_kj_per_mol": 13, "gibbs_energy_of_reaction_kj_per_mol": 12, "log10_k": -2.2}
{"reaction": "OCC(CBr)OC(F)(F)F + ClCl (chlorine) = OCC(OC(F)(F)F)C(Cl)Br + Cl (hydrogen chloride)", "type": "chlorination of a saturated carbon", "delta_h_kj_per_mol": -96, "gibbs_energy_of_reaction_kj_per_mol": -94, "log10_k": 16.4}
{"reaction": "OCC(CBr)OC(F)(F)F + ClCl (chlorine) = OC(Cl)C(CBr)OC(F)(F)F + Cl (hydrogen chloride)", "type": "chlorination of a saturated carbon", "delta_h_kj_per_mol": -131, "gibbs_energy_of_reaction_kj_per_mol": -127, "log10_k": 22.3}
{"reaction": "OCC(CC(F)(F)F)OC(F)(F)F + ClCl (chlorine) = OCC(Cl)(CC(F)(F)F)OC(F)(F)F + Cl (hydrogen chloride)", "type": "chlorination of a saturated carbon", "delta_h_kj_per_mol": -105, "gibbs_energy_of_reaction_kj_per_mol": -99, "log10_k": 17.3}
{"reaction": "OCC(CC(F)(F)F)OC(F)(F)F + ClCl (chlorine) = OCC(OC(F)(F)F)C(Cl)C(F)(F)F + Cl (hydrogen chloride)", "type": "chlorination of a saturated carbon", "delta_h_kj_per_mol": -94, "gibbs_energy_of_reaction_kj_per_mol": -92, "log10_k": 16.1}
{"reaction": "OCC(CC(F)(F)F)OC(F)(F)F = C=C(CC(F)(F)F)OC(F)(F)F + O (water)", "type": "loss of water", "delta_h_kj_per_mol": 41, "gibbs_energy_of_reaction_kj_per_mol": -6, "log10_k": 1.1}
{"reaction": "OCC(CC(F)(F)F)OC(F)(F)F + C (methane) = CCC(F)(F)F + OCCOC(F)(F)F", "type": "exchange of groups with methane", "delta_h_kj_per_mol": 9, "gibbs_energy_of_reaction_kj_per_mol": -4, "log10_k": 0.6}
{"reaction": "OCC(CC(F)(F)F)OC(F)(F)F = O=CC(CC(F)(F)F)OC(F)(F)F + [H][H] (hydrogen)", "type": "loss of hydrogen from the alcohol", "delta_h_kj_per_mol": 90, "gibbs_energy_of_reaction_kj_per_mol": 52, "log10_k": -9.1}
{"reaction": "OCC(CC(F)(F)F)OC(F)(F)F + C (methane) = CC(CC(F)(F)F)OC(F)(F)F + CO (methanol)", "type": "exchange of groups with methane", "delta_h_kj_per_mol": 22, "gibbs_energy_of_reaction_kj_per_mol": 13, "log10_k": -2.2}
{"reaction": "OCC(CCCl)C1CO1 + ClCl (chlorine) = OCC(CCCl)C1OC1Cl + Cl (hydrogen chloride)", "type": "chlorination of a saturated carbon", "delta_h_kj_per_mol": -120, "gibbs_energy_of_reaction_kj_per_mol": -118, "log10_k": 20.7}
{"reaction": "OCC(CCCl)C1CO1 = C=CC(CO)C1CO1 + Cl (hydrogen chloride)", "type": "loss of hydrogen chloride", "delta_h_kj_per_mol": 65, "gibbs_energy_of_reaction_kj_per_mol": 18, "log10_k": -3.2}
{"reaction": "OCC(CCCl)C1CO1 + ClCl (chlorine) = OCC(C(Cl)CCl)C1CO1 + Cl (hydrogen chloride)", "type": "chlorination of a saturated carbon", "delta_h_kj_per_mol": -124, "gibbs_energy_of_reaction_kj_per_mol": -118, "log10_k": 20.7}
{"reaction": "OCC(CCCl)C1CO1 = C=C(CCCl)C1CO1 + O (water)", "type": "loss of water", "delta_h_kj_per_mol": 35, "gibbs_energy_of_reaction_kj_per_mol": -13, "log10_k": 2.3}
{"reaction": "OCC(CCCl)C1CO1 + C (methane) = CCC(CO)C1CO1 + CCl (chloromethane)", "type": "exchange of groups with methane", "delta_h_kj_per_mol": 20, "gibbs_energy_of_reaction_kj_per_mol": 13, "log10_k": -2.3}
{"reaction": "OCC(CCCl)C1CO1 + C (methane) = CC(CO)C1CO1 + CCCl (chloroethane)", "type": "exchange of groups with methane", "delta_h_kj_per_mol": 10, "gibbs_energy_of_reaction_kj_per_mol": 0, "log10_k": -0.0}
{"reaction": "OCC(CCCl)C1CO1 = O=CC(CCCl)C1CO1 + [H][H] (hydrogen)", "type": "loss of hydrogen from the alcohol", "delta_h_kj_per_mol": 78, "gibbs_energy_of_reaction_kj_per_mol": 40, "log10_k": -6.9}
{"reaction": "OCC(CCCl)C1CO1 + O (water) = OCCC(CO)C1CO1 + Cl (hydrogen chloride)", "type": "exchange of chlorine for hydroxyl", "delta_h_kj_per_mol": 26, "gibbs_energy_of_reaction_kj_per_mol": 30, "log10_k": -5.2}
{"reaction": "OCC(CCc1ccccc1)C1CO1 = C=C(CCc1ccccc1)C1CO1 + O (water)", "type": "loss of water", "delta_h_kj_per_mol": 34, "gibbs_energy_of_reaction_kj_per_mol": -15, "log10_k": 2.7}
{"reaction": "OCC(CCc1ccccc1)C1CO1 + O[N+](=O)[O-] (nitric acid) = O=[N+]([O-])c1cccc(CCC(CO)C2CO2)c1 + O (water)", "type": "nitration of the aromatic ring with nitric acid", "delta_h_kj_per_mol": -129, "gibbs_energy_of_reaction_kj_per_mol": -122, "log10_k": 21.4}
{"reaction": "OCC(CCc1ccccc1)C1CO1 + C (methane) = CCO (ethanol) + c1ccc(CCCC2CO2)cc1", "type": "exchange of groups with methane", "delta_h_kj_per_mol": 19, "gibbs_energy_of_reaction_kj_per_mol": 6, "log10_k": -1.1}
{"reaction": "OCC(CCc1ccccc1)C1CO1 + ClCl (chlorine) = OCC(CCc1ccccc1)C1(Cl)CO1 + Cl (hydrogen chloride)", "type": "chlorination of a saturated carbon", "delta_h_kj_per_mol": -132, "gibbs_energy_of_reaction_kj_per_mol": -132, "log10_k": 23.2}
{"reaction": "OCC(CCc1ccccc1)C1CO1 + O (water) = OCC(O)C(CO)CCc1ccccc1", "type": "opening of the epoxide with water", "delta_h_kj_per_mol": -90, "gibbs_energy_of_reaction_kj_per_mol": -45, "log10_k": 8.0}
{"reaction": "OCC(CCc1ccccc1)C1CO1 + O[N+](=O)[O-] (nitric acid) = O=[N+]([O-])c1ccccc1CCC(CO)C1CO1 + O (water)", "type": "nitration of the aromatic ring with nitric acid", "delta_h_kj_per_mol": -121, "gibbs_energy_of_reaction_kj_per_mol": -114, "log10_k": 20.0}
{"reaction": "OCC(CCc1ccccc1)C1CO1 + ClCl (chlorine) = OCC(CCc1ccc(Cl)cc1)C1CO1 + Cl (hydrogen chloride)", "type": "chlorination of the aromatic ring", "delta_h_kj_per_mol": -121, "gibbs_energy_of_reaction_kj_per_mol": -119, "log10_k": 20.8}
{"reaction": "OCC(CCc1ccccc1)C1CO1 + ClCl (chlorine) = OCC(CCc1cccc(Cl)c1)C1CO1 + Cl (hydrogen chloride)", "type": "chlorination of the aromatic ring", "delta_h_kj_per_mol": -122, "gibbs_energy_of_reaction_kj_per_mol": -118, "log10_k": 20.7}
{"reaction": "OCC(CCl)C1CCC1 + [H][H] (hydrogen) = CCCCC(CO)CCl", "type": "opening of the four-membered ring with hydrogen", "delta_h_kj_per_mol": -140, "gibbs_energy_of_reaction_kj_per_mol": -110, "log10_k": 19.2}
{"reaction": "OCC(CCl)C1CCC1 + ClCl (chlorine) = OC(Cl)C(CCl)C1CCC1 + Cl (hydrogen chloride)", "type": "chlorination of a saturated carbon", "delta_h_kj_per_mol": -140, "gibbs_energy_of_reaction_kj_per_mol": -135, "log10_k": 23.6}
{"reaction": "OCC(CCl)C1CCC1 = C=C(CO)C1CCC1 + Cl (hydrogen chloride)", "type": "loss of hydrogen chloride", "delta_h_kj_per_mol": 61, "gibbs_energy_of_reaction_kj_per_mol": 17, "log10_k": -2.9}
{"reaction": "OCC(CCl)C1CCC1 + C (methane) = CCCl (chloroethane) + OCCC1CCC1 ((2-hydroxyethyl)cyclobutane)", "type": "exchange of groups with methane", "delta_h_kj_per_mol": 22, "gibbs_energy_of_reaction_kj_per_mol": 12, "log10_k": -2.1}
{"reaction": "OCC(CCl)C1CCC1 + O (water) = OCC(CO)C1CCC1 + Cl (hydrogen chloride)", "type": "exchange of chlorine for hydroxyl", "delta_h_kj_per_mol": 26, "gibbs_energy_of_reaction_kj_per_mol": 30, "log10_k": -5.3}
{"reaction": "OCC(CCl)C1CCC1 = O=CC(CCl)C1CCC1 + [H][H] (hydrogen)", "type": "loss of hydrogen from the alcohol", "delta_h_kj_per_mol": 79, "gibbs_energy_of_reaction_kj_per_mol": 43, "log10_k": -7.5}
{"reaction": "OCC(CCl)C1CCC1 + [H][H] (hydrogen) = CCC(C)C(CO)CCl", "type": "opening of the four-membered ring with hydrogen", "delta_h_kj_per_mol": -133, "gibbs_energy_of_reaction_kj_per_mol": -101, "log10_k": 17.7}
{"reaction": "OCC(CCl)C1CCC1 + C (methane) = CC(CO)C1CCC1 + CCl (chloromethane)", "type": "exchange of groups with methane", "delta_h_kj_per_mol": 23, "gibbs_energy_of_reaction_kj_per_mol": 17, "log10_k": -3.0}
{"reaction": "OCC(CO)B(O)O + C (methane) = CC(CO)B(O)O + CO (methanol)", "type": "exchange of groups with methane", "delta_h_kj_per_mol": 29, "gibbs_energy_of_reaction_kj_per_mol": 19, "log10_k": -3.3}
{"reaction": "OCC(CO)B(O)O = C=C(CO)B(O)O + O (water)", "type": "loss of water", "delta_h_kj_per_mol": 29, "gibbs_energy_of_reaction_kj_per_mol": -18, "log10_k": 3.2}
{"reaction": "OCC(CO)B(O)O + ClCl (chlorine) = OCC(B(O)O)C(O)Cl + Cl (hydrogen chloride)", "type": "chlorination of a saturated carbon", "delta_h_kj_per_mol": -145, "gibbs_energy_of_reaction_kj_per_mol": -142, "log10_k": 25.0}
{"reaction": "OCC(CO)B(O)O + C (methane) = CCO (ethanol) + OCCB(O)O", "type": "exchange of groups with methane", "delta_h_kj_per_mol": 14, "gibbs_energy_of_reaction_kj_per_mol": 3, "log10_k": -0.6}
{"reaction": "OCC(CO)B(O)O = O=CC(CO)B(O)O + [H][H] (hydrogen)", "type": "loss of hydrogen from the alcohol", "delta_h_kj_per_mol": 70, "gibbs_energy_of_reaction_kj_per_mol": 30, "log10_k": -5.3}
{"reaction": "OCC(CO)B(O)O + ClCl (chlorine) = OCC(Cl)(CO)B(O)O + Cl (hydrogen chloride)", "type": "chlorination of a saturated carbon", "delta_h_kj_per_mol": -139, "gibbs_energy_of_reaction_kj_per_mol": -135, "log10_k": 23.6}
{"reaction": "OCC(CO)C1CC1 + ClCl (chlorine) = OCC(CO)C1CC1Cl + Cl (hydrogen chloride)", "type": "chlorination of a saturated carbon", "delta_h_kj_per_mol": -119, "gibbs_energy_of_reaction_kj_per_mol": -117, "log10_k": 20.5}
{"reaction": "OCC(CO)C1CC1 + C (methane) = CC(CO)C1CC1 + CO (methanol)", "type": "exchange of groups with methane", "delta_h_kj_per_mol": 25, "gibbs_energy_of_reaction_kj_per_mol": 15, "log10_k": -2.7}
{"reaction": "OCC(CO)C1CC1 = C=C(CO)C1CC1 + O (water)", "type": "loss of water", "delta_h_kj_per_mol": 36, "gibbs_energy_of_reaction_kj_per_mol": -14, "log10_k": 2.4}
{"reaction": "OCC(CO)C1CC1 + [H][H] (hydrogen) = CCCC(CO)CO", "type": "opening of the three-membered ring with hydrogen", "delta_h_kj_per_mol": -147, "gibbs_energy_of_reaction_kj_per_mol": -117, "log10_k": 20.6}
{"reaction": "OCC(CO)C1CC1 = O=CC(CO)C1CC1 + [H][H] (hydrogen)", "type": "loss of hydrogen from the alcohol", "delta_h_kj_per_mol": 69, "gibbs_energy_of_reaction_kj_per_mol": 31, "log10_k": -5.5}
{"reaction": "OCC(CO)C1CC1 + [H][H] (hydrogen) = CC(C)C(CO)CO", "type": "opening of the three-membered ring with hydrogen", "delta_h_kj_per_mol": -152, "gibbs_energy_of_reaction_kj_per_mol": -118, "log10_k": 20.6}
{"reaction": "OCC(CO)C1CC1 + C (methane) = CC1CC1 (methylcyclopropane) + OCCCO", "type": "exchange of groups with methane", "delta_h_kj_per_mol": 18, "gibbs_energy_of_reaction_kj_per_mol": 8, "log10_k": -1.4}
{"reaction": "OCC(CO)C1CC1 + ClCl (chlorine) = OCC(C(O)Cl)C1CC1 + Cl (hydrogen chloride)", "type": "chlorination of a saturated carbon", "delta_h_kj_per_mol": -150, "gibbs_energy_of_reaction_kj_per_mol": -147, "log10_k": 25.7}
{"reaction": "OCC(CO)CCCl = O=CC(CO)CCCl + [H][H] (hydrogen)", "type": "loss of hydrogen from the alcohol", "delta_h_kj_per_mol": 67, "gibbs_energy_of_reaction_kj_per_mol": 31, "log10_k": -5.4}
{"reaction": "OCC(CO)CCCl + ClCl (chlorine) = OCC(CO)C(Cl)CCl + Cl (hydrogen chloride)", "type": "chlorination of a saturated carbon", "delta_h_kj_per_mol": -131, "gibbs_energy_of_reaction_kj_per_mol": -126, "log10_k": 22.0}
{"reaction": "OCC(CO)CCCl + ClCl (chlorine) = OCC(CCCl)C(O)Cl + Cl (hydrogen chloride)", "type": "chlorination of a saturated carbon", "delta_h_kj_per_mol": -151, "gibbs_energy_of_reaction_kj_per_mol": -146, "log10_k": 25.5}
{"reaction": "OCC(CO)CCCl = C=CC(CO)CO + Cl (hydrogen chloride)", "type": "loss of hydrogen chloride", "delta_h_kj_per_mol": 61, "gibbs_energy_of_reaction_kj_per_mol": 19, "log10_k": -3.3}
{"reaction": "OCC(CO)CCCl + O (water) = OCCC(CO)CO + Cl (hydrogen chloride)", "type": "exchange of chlorine for hydroxyl", "delta_h_kj_per_mol": 26, "gibbs_energy_of_reaction_kj_per_mol": 30, "log10_k": -5.3}
{"reaction": "OCC(CO)CCCl = C=C(CO)CCCl + O (water)", "type": "loss of water", "delta_h_kj_per_mol": 33, "gibbs_energy_of_reaction_kj_per_mol": -14, "log10_k": 2.5}
{"reaction": "OCC(CO)CCCl + C (methane) = CC(CO)CO + CCCl (chloroethane)", "type": "exchange of groups with methane", "delta_h_kj_per_mol": 8, "gibbs_energy_of_reaction_kj_per_mol": -2, "log10_k": 0.3}
{"reaction": "OCC(CO)CCCl + C (methane) = CCC(CO)CO + CCl (chloromethane)", "type": "exchange of groups with methane", "delta_h_kj_per_mol": 19, "gibbs_energy_of_reaction_kj_per_mol": 14, "log10_k": -2.5}
{"reaction": "OCC(COC(F)(F)F)C1CO1 + ClCl (chlorine) = OCC(COC(F)(F)F)C1(Cl)CO1 + Cl (hydrogen chloride)", "type": "chlorination of a saturated carbon", "delta_h_kj_per_mol": -131, "gibbs_energy_of_reaction_kj_per_mol": -130, "log10_k": 22.8}
{"reaction": "OCC(COC(F)(F)F)C1CO1 + C (methane) = CC(COC(F)(F)F)C1CO1 + CO (methanol)", "type": "exchange of groups with methane", "delta_h_kj_per_mol": 22, "gibbs_energy_of_reaction_kj_per_mol": 11, "log10_k": -2.0}
{"reaction": "OCC(COC(F)(F)F)C1CO1 + C (methane) = CC1CO1 (methyloxirane) + OCCCOC(F)(F)F", "type": "exchange of groups with methane", "delta_h_kj_per_mol": 13, "gibbs_energy_of_reaction_kj_per_mol": 0, "log10_k": -0.1}
{"reaction": "OCC(COC(F)(F)F)C1CO1 = C=C(COC(F)(F)F)C1CO1 + O (water)", "type": "loss of water", "delta_h_kj_per_mol": 37, "gibbs_energy_of_reaction_kj_per_mol": -13, "log10_k": 2.3}
{"reaction": "OCC(COC(F)(F)F)C1CO1 = O=CC(COC(F)(F)F)C1CO1 + [H][H] (hydrogen)", "type": "loss of hydrogen from the alcohol", "delta_h_kj_per_mol": 80, "gibbs_energy_of_reaction_kj_per_mol": 40, "log10_k": -7.0}
{"reaction": "OCC(COC(F)(F)F)C1CO1 + O (water) = OCC(O)C(CO)COC(F)(F)F", "type": "opening of the epoxide with water", "delta_h_kj_per_mol": -99, "gibbs_energy_of_reaction_kj_per_mol": -53, "log10_k": 9.2}
{"reaction": "OCC(COC(F)(F)F)C1CO1 + ClCl (chlorine) = OCC(C(Cl)OC(F)(F)F)C1CO1 + Cl (hydrogen chloride)", "type": "chlorination of a saturated carbon", "delta_h_kj_per_mol": -118, "gibbs_energy_of_reaction_kj_per_mol": -114, "log10_k": 20.0}
{"reaction": "OCC(CS)c1ccc(C(F)(F)F)cc1 + C (methane) = CCS + OCCc1ccc(C(F)(F)F)cc1", "type": "exchange of groups with methane", "delta_h_kj_per_mol": 16, "gibbs_energy_of_reaction_kj_per_mol": 4, "log10_k": -0.8}
{"reaction": "OCC(CS)c1ccc(C(F)(F)F)cc1 = C=C(CS)c1ccc(C(F)(F)F)cc1 + O (water)", "type": "loss of water", "delta_h_kj_per_mol": 29, "gibbs_energy_of_reaction_kj_per_mol": -18, "log10_k": 3.1}
{"reaction": "OCC(CS)c1ccc(C(F)(F)F)cc1 + ClCl (chlorine) = OCC(Cl)(CS)c1ccc(C(F)(F)F)cc1 + Cl (hydrogen chloride)", "type": "chlorination of a saturated carbon", "delta_h_kj_per_mol": -124, "gibbs_energy_of_reaction_kj_per_mol": -118, "log10_k": 20.7}
{"reaction": "OCC(CS)c1ccc(C(F)(F)F)cc1 + ClCl (chlorine) = OCC(c1ccc(C(F)(F)F)cc1)C(S)Cl + Cl (hydrogen chloride)", "type": "chlorination of a saturated carbon", "delta_h_kj_per_mol": -118, "gibbs_energy_of_reaction_kj_per_mol": -113, "log10_k": 19.8}
{"reaction": "OCC(CS)c1ccc(C(F)(F)F)cc1 + ClCl (chlorine) = OCC(CS)c1ccc(C(F)(F)F)cc1Cl + Cl (hydrogen chloride)", "type": "chlorination of the aromatic ring", "delta_h_kj_per_mol": -116, "gibbs_energy_of_reaction_kj_per_mol": -109, "log10_k": 19.1}
{"reaction": "OCC(CS)c1ccc(C(F)(F)F)cc1 = O=CC(CS)c1ccc(C(F)(F)F)cc1 + [H][H] (hydrogen)", "type": "loss of hydrogen from the alcohol", "delta_h_kj_per_mol": 74, "gibbs_energy_of_reaction_kj_per_mol": 37, "log10_k": -6.6}
{"reaction": "OCC(CS)c1ccc(C(F)(F)F)cc1 + C (methane) = Cc1ccc(C(F)(F)F)cc1 + OCCCS", "type": "exchange of groups with methane", "delta_h_kj_per_mol": 18, "gibbs_energy_of_reaction_kj_per_mol": 3, "log10_k": -0.5}
{"reaction": "OCC(CS)c1ccc(C(F)(F)F)cc1 + ClCl (chlorine) = OCC(CS)c1ccc(C(F)(F)F)c(Cl)c1 + Cl (hydrogen chloride)", "type": "chlorination of the aromatic ring", "delta_h_kj_per_mol": -108, "gibbs_energy_of_reaction_kj_per_mol": -105, "log10_k": 18.4}
{"reaction": "OCC(CS)c1cccs1 + C (methane) = CCS + OCCc1cccs1 (2-(2-hydroxyethyl)thiophene)", "type": "exchange of groups with methane", "delta_h_kj_per_mol": 17, "gibbs_energy_of_reaction_kj_per_mol": 7, "log10_k": -1.2}
{"reaction": "OCC(CS)c1cccs1 + ClCl (chlorine) = OCC(CS)c1sccc1Cl + Cl (hydrogen chloride)", "type": "chlorination of the aromatic ring", "delta_h_kj_per_mol": -117, "gibbs_energy_of_reaction_kj_per_mol": -115, "log10_k": 20.1}
{"reaction": "OCC(CS)c1cccs1 + ClCl (chlorine) = OCC(CS)c1ccc(Cl)s1 + Cl (hydrogen chloride)", "type": "chlorination of the aromatic ring", "delta_h_kj_per_mol": -103, "gibbs_energy_of_reaction_kj_per_mol": -102, "log10_k": 17.8}
{"reaction": "OCC(CS)c1cccs1 + O[N+](=O)[O-] (nitric acid) = O=[N+]([O-])c1ccsc1C(CO)CS + O (water)", "type": "nitration of the aromatic ring with nitric acid", "delta_h_kj_per_mol": -118, "gibbs_energy_of_reaction_kj_per_mol": -111, "log10_k": 19.4}
{"reaction": "OCC(CS)c1cccs1 + ClCl (chlorine) = OCC(Cl)(CS)c1cccs1 + Cl (hydrogen chloride)", "type": "chlorination of a saturated carbon", "delta_h_kj_per_mol": -123, "gibbs_energy_of_reaction_kj_per_mol": -118, "log10_k": 20.8}
{"reaction": "OCC(CS)c1cccs1 + ClCl (chlorine) = OCC(c1cccs1)C(S)Cl + Cl (hydrogen chloride)", "type": "chlorination of a saturated carbon", "delta_h_kj_per_mol": -118, "gibbs_energy_of_reaction_kj_per_mol": -115, "log10_k": 20.1}
{"reaction": "OCC(CS)c1cccs1 = C=C(CS)c1cccs1 + O (water)", "type": "loss of water", "delta_h_kj_per_mol": 29, "gibbs_energy_of_reaction_kj_per_mol": -19, "log10_k": 3.3}
{"reaction": "OCC(CS)c1cccs1 = O=CC(CS)c1cccs1 + [H][H] (hydrogen)", "type": "loss of hydrogen from the alcohol", "delta_h_kj_per_mol": 76, "gibbs_energy_of_reaction_kj_per_mol": 39, "log10_k": -6.9}
{"reaction": "OCC(Cc1ccc(F)cc1)c1ccccc1 + ClCl (chlorine) = OC(Cl)C(Cc1ccc(F)cc1)c1ccccc1 + Cl (hydrogen chloride)", "type": "chlorination of a saturated carbon", "delta_h_kj_per_mol": -143, "gibbs_energy_of_reaction_kj_per_mol": -138, "log10_k": 24.2}
{"reaction": "OCC(Cc1ccc(F)cc1)c1ccccc1 + C (methane) = CCO (ethanol) + Fc1ccc(CCc2ccccc2)cc1", "type": "exchange of groups with methane", "delta_h_kj_per_mol": 19, "gibbs_energy_of_reaction_kj_per_mol": 9, "log10_k": -1.6}
{"reaction": "OCC(Cc1ccc(F)cc1)c1ccccc1 = O=CC(Cc1ccc(F)cc1)c1ccccc1 + [H][H] (hydrogen)", "type": "loss of hydrogen from the alcohol", "delta_h_kj_per_mol": 73, "gibbs_energy_of_reaction_kj_per_mol": 35, "log10_k": -6.2}
{"reaction": "OCC(Cc1ccc(F)cc1)c1ccccc1 + ClCl (chlorine) = OCC(Cc1ccc(F)cc1)c1ccc(Cl)cc1 + Cl (hydrogen chloride)", "type": "chlorination of the aromatic ring", "delta_h_kj_per_mol": -122, "gibbs_energy_of_reaction_kj_per_mol": -120, "log10_k": 21.0}
{"reaction": "OCC(Cc1ccc(F)cc1)c1ccccc1 + ClCl (chlorine) = OCC(c1ccccc1)C(Cl)c1ccc(F)cc1 + Cl (hydrogen chloride)", "type": "chlorination of a saturated carbon", "delta_h_kj_per_mol": -121, "gibbs_energy_of_reaction_kj_per_mol": -117, "log10_k": 20.5}
{"reaction": "OCC(Cc1ccc(F)cc1)c1ccccc1 + O[N+](=O)[O-] (nitric acid) = O=[N+]([O-])c1ccccc1C(CO)Cc1ccc(F)cc1 + O (water)", "type": "nitration of the aromatic ring with nitric acid", "delta_h_kj_per_mol": -112, "gibbs_energy_of_reaction_kj_per_mol": -105, "log10_k": 18.3}
{"reaction": "OCC(Cc1ccc(F)cc1)c1ccccc1 + C (methane) = CCc1ccc(F)cc1 + OCCc1ccccc1 ((2-hydroxyethyl)benzene)", "type": "exchange of groups with methane", "delta_h_kj_per_mol": 20, "gibbs_energy_of_reaction_kj_per_mol": 6, "log10_k": -1.1}
{"reaction": "OCC(Cc1ccc(F)cc1)c1ccccc1 = C=C(Cc1ccc(F)cc1)c1ccccc1 + O (water)", "type": "loss of water", "delta_h_kj_per_mol": 30, "gibbs_energy_of_reaction_kj_per_mol": -16, "log10_k": 2.8}